**Isomers (computed, gas phase, 298.15 K)**

**C7H12S (±0.8 kJ/mol)**

| isomer | enthalpy above the lowest of these (kJ/mol) |
| --- | --- |
| C=CCC/C=C/SC | 2.0 |
| C=CCC/C=C\SC | 0.0 |

**C12H22NP (±1 kJ/mol)**

| isomer | enthalpy above the lowest of these (kJ/mol) |
| --- | --- |
| C[C@H]1[C@H](C#N)C[C@H]1C(C)(C)CP(C)C | 20.1 |
| C[C@H]1[C@@H](C#N)C[C@H]1C(C)(C)CP(C)C | 16.2 |
| C[C@H]1[C@@H](C#N)C[C@@H]1C(C)(C)CP(C)C | 4.4 |
| C[C@@H]1[C@@H](C#N)C[C@H]1C(C)(C)CP(C)C | 0.0 |

**C7H10O4S (±0.9 kJ/mol)**

| isomer | enthalpy above the lowest of these (kJ/mol) |
| --- | --- |
| CS(=O)(=O)C/C=C\C(=O)CC=O | 4.2 |
| CS(=O)(=O)C/C=C/C(=O)CC=O | 0.0 |

**C13H11NO3 (±1.1 kJ/mol)**

| isomer | enthalpy above the lowest of these (kJ/mol) |
| --- | --- |
| CC#C[C@H]1C(=O)NC(=O)[C@H]1Oc1ccccc1 | 6.8 |
| CC#C[C@H]1C(=O)NC(=O)[C@@H]1Oc1ccccc1 | 0.0 |

**C4H9N3O4 (±2 kJ/mol)**

| isomer | enthalpy above the lowest of these (kJ/mol) |
| --- | --- |
| NCCNC(=O)CO[N+](=O)[O-] | 151.1 |
| NC(=O)C[C@H](O)CN[N+](=O)[O-] | 36.8 |
| COCNC(=O)NC[N+](=O)[O-] | 33.7 |
| O=C(NCCO)NC[N+](=O)[O-] | 0.0 |

**C14H19NO (±1.1 kJ/mol)**

| isomer | enthalpy above the lowest of these (kJ/mol) |
| --- | --- |
| NC(=O)[C@H]1CCCC[C@H]1Cc1ccccc1 | 4.9 |
| NC(=O)[C@H]1CCCC[C@@H]1Cc1ccccc1 | 0.0 |

**C14H17NO2S (±1.2 kJ/mol)**

| isomer | enthalpy above the lowest of these (kJ/mol) |
| --- | --- |
| CC(=O)[C@H]1CC[C@@H](C#C[C@H]2CCS[C@@H](C#N)O2)C1 | 8.5 |
| CC(=O)[C@H]1CC[C@H](C#C[C@@H]2CCS[C@H](C#N)O2)C1 | 6.9 |
| CC(=O)[C@H]1CC[C@@H](C#C[C@@H]2CCS[C@H](C#N)O2)C1 | 3.8 |
| CC(=O)[C@H]1CC[C@@H](C#C[C@H]2CCS[C@H](C#N)O2)C1 | 0.0 |

**C12H12O3 (±1 kJ/mol)**

| isomer | enthalpy above the lowest of these (kJ/mol) |
| --- | --- |
| C=C(/C=C/Oc1ccccc1)OC(C)=O | 1.5 |
| C=C(/C=C\Oc1ccccc1)OC(C)=O | 0.0 |